Calculated conformers (isolated molecules, atoms numbered as in the SMILES, hydrogens last, machine-learned potential, ±0.004 eV)

OCc1cscc1S

conformer: shape | energy above the lowest (eV)
1: H9-O1-C2-C3 56°; O1-C2-C3-C4 -116°; C6-C7-S8-H14 145° | 0.000
2: H9-O1-C2-C3 -62°; O1-C2-C3-C4 -114°; C6-C7-S8-H14 -117° | 0.036
3: H9-O1-C2-C3 -176°; O1-C2-C3-C4 -114°; C6-C7-S8-H14 139° | 0.054
4: H9-O1-C2-C3 -70°; O1-C2-C3-C4 -118°; C6-C7-S8-H14 82° | 0.061
5: H9-O1-C2-C3 -178°; O1-C2-C3-C4 1°; C6-C7-S8-H14 2° | 0.116

OB(O)c1cccc2nnccc12

1: H14-O1-B2-O3 174°; O1-B2-O3-H15 -1°; O1-B2-C4-C5 -26° | 0.000
2: H14-O1-B2-O3 0°; O1-B2-O3-H15 0°; O1-B2-C4-C5 -180° | 0.074

CC(=O)NC[C@H](CN)[N+](=O)[O-]

1: C1-C2-N4-C5 -177°; C2-N4-C5-C6 74°; N4-C5-C6-C7 -176°; C5-C6-C7-N8 -57°; C6-C7-N8-H21 -76° | 0.000
2: C1-C2-N4-C5 -179°; C2-N4-C5-C6 -94°; N4-C5-C6-C7 65°; C5-C6-C7-N8 173°; C6-C7-N8-H21 82° | 0.021
3: C1-C2-N4-C5 -178°; C2-N4-C5-C6 79°; N4-C5-C6-C7 -172°; C5-C6-C7-N8 -59°; C6-C7-N8-H21 -155° | 0.028
4: C1-C2-N4-C5 -178°; C2-N4-C5-C6 75°; N4-C5-C6-C7 177°; C5-C6-C7-N8 62°; C6-C7-N8-H21 -171° | 0.041
5: C1-C2-N4-C5 -176°; C2-N4-C5-C6 78°; N4-C5-C6-C7 180°; C5-C6-C7-N8 67°; C6-C7-N8-H21 56° | 0.044

Cc1ccc(-c2ccc(C3CC3)[nH]2)cc1

1: C4-C5-C6-C7 -23°; C8-C9-C10-C11 96° | 0.000
2: C4-C5-C6-C7 -22°; C8-C9-C10-C11 -33° | 0.003
3: C4-C5-C6-C7 23°; C8-C9-C10-C11 -44° | 0.039

CNC(=O)[C@H](N)Br

1: C1-N2-C3-O4 10°; N2-C3-C5-N6 -158°; C3-C5-N6-H13 -169° | 0.000
2: C1-N2-C3-O4 178°; N2-C3-C5-N6 -154°; C3-C5-N6-H13 -39° | 0.103
3: C1-N2-C3-O4 3°; N2-C3-C5-N6 -6°; C3-C5-N6-H13 166° | 0.116
4: C1-N2-C3-O4 2°; N2-C3-C5-N6 -17°; C3-C5-N6-H13 167° | 0.124

CP(C)[C@]1(C(N)=O)S[C@H]2CCNC[C@H]2[C@H]1C(=O)NC1CCCCC1

1: C1-P2-C4-C5 63°; P2-C4-C5-N6 -133°; C4-C5-N6-H31 -2°; C14-C15-C16-O17 -27°; C15-C16-N18-C19 -180°; S8 on C9 axial; C15 on C14 equatorial; N18 on C19 equatorial; hydrogen bond N18-H···O7 1.91 Å | 0.000
2: C1-P2-C4-C5 63°; P2-C4-C5-N6 -114°; C4-C5-N6-H31 -17°; C14-C15-C16-O17 2°; C15-C16-N18-C19 -170°; S8 on C9 axial; C15 on C14 equatorial; N18 on C19 equatorial | 0.013
3: C1-P2-C4-C5 -35°; P2-C4-C5-N6 103°; C4-C5-N6-H31 18°; C14-C15-C16-O17 43°; C15-C16-N18-C19 -176°; S8 on C9 axial; C15 on C14 equatorial; N18 on C19 equatorial; hydrogen bond N6-H···O17 1.86 Å | 0.020
4: C1-P2-C4-C5 66°; P2-C4-C5-N6 128°; C4-C5-N6-H31 2°; C14-C15-C16-O17 16°; C15-C16-N18-C19 -176°; S8 on C9 axial; C15 on C14 equatorial; N18 on C19 equatorial; hydrogen bond N6-H···O17 2.10 Å | 0.087
5: C1-P2-C4-C5 47°; P2-C4-C5-N6 -113°; C4-C5-N6-H31 -173°; C14-C15-C16-O17 39°; C15-C16-N18-C19 -170° | 0.096